Calculated bond dissociation enthalpy by substituent (gas phase, 298.15 K, ±2 kJ/mol)

{"substituent": "dimethylamino", "molecule": "CN(C)c1cccc(NC(=O)CF)c1", "product": "CN(C)c1cccc(N[C]=O)c1 + [CH2]F", "bond_dissociation_enthalpy_kj_per_mol": 371}
{"substituent": "amino", "molecule": "Nc1cccc(NC(=O)CF)c1", "product": "Nc1cccc(N[C]=O)c1 + [CH2]F", "bond_dissociation_enthalpy_kj_per_mol": 372}
{"substituent": "tert-butyl", "molecule": "CC(C)(C)c1cccc(NC(=O)CF)c1", "product": "CC(C)(C)c1cccc(N[C]=O)c1 + [CH2]F", "bond_dissociation_enthalpy_kj_per_mol": 372}
{"substituent": "isopropyl", "molecule": "CC(C)c1cccc(NC(=O)CF)c1", "product": "CC(C)c1cccc(N[C]=O)c1 + [CH2]F", "bond_dissociation_enthalpy_kj_per_mol": 372}
{"substituent": "hydroxymethyl", "molecule": "O=C(CF)Nc1cccc(CO)c1", "product": "O=[C]Nc1cccc(CO)c1 + [CH2]F", "bond_dissociation_enthalpy_kj_per_mol": 372}
{"substituent": "phenyl", "molecule": "O=C(CF)Nc1cccc(-c2ccccc2)c1", "product": "O=[C]Nc1cccc(-c2ccccc2)c1 + [CH2]F", "bond_dissociation_enthalpy_kj_per_mol": 372}
{"substituent": "methoxycarbonyl", "molecule": "COC(=O)c1cccc(NC(=O)CF)c1", "product": "COC(=O)c1cccc(N[C]=O)c1 + [CH2]F", "bond_dissociation_enthalpy_kj_per_mol": 372}
{"substituent": "chloro", "molecule": "O=C(CF)Nc1cccc(Cl)c1", "product": "O=[C]Nc1cccc(Cl)c1 + [CH2]F", "bond_dissociation_enthalpy_kj_per_mol": 373}
{"substituent": "carboxy", "molecule": "O=C(CF)Nc1cccc(C(=O)O)c1", "product": "O=[C]Nc1cccc(C(=O)O)c1 + [CH2]F", "bond_dissociation_enthalpy_kj_per_mol": 373}
{"substituent": "mercapto", "molecule": "O=C(CF)Nc1cccc(S)c1", "product": "O=[C]Nc1cccc(S)c1 + [CH2]F", "bond_dissociation_enthalpy_kj_per_mol": 373}
{"substituent": "hydroxy", "molecule": "O=C(CF)Nc1cccc(O)c1", "product": "O=[C]Nc1cccc(O)c1 + [CH2]F", "bond_dissociation_enthalpy_kj_per_mol": 373}
{"substituent": "trifluoromethyl", "molecule": "O=C(CF)Nc1cccc(C(F)(F)F)c1", "product": "O=[C]Nc1cccc(C(F)(F)F)c1 + [CH2]F", "bond_dissociation_enthalpy_kj_per_mol": 373}